Molecules in contact (calculated, isolated molecules, best geometry found, against the relaxed molecules far apart, ±0.1 kcal/mol)

pair: binding energy (kcal/mol); closest contact
- C=COCCC with pyrrole, c1cc[nH]c1: 4.2; C···H 2.60 Å
- [O-][N+]#CCl with methyl formate, COC=O: 4.3; O···H 2.43 Å
- O[C@@H]1O[C@@H]1Cl with acetonitrile, CC#N: 5.3; H···N 1.96 Å
- ethanol, CCO with indole, c1ccc2[nH]ccc2c1: 7.2; O···H 1.94 Å

12
[O-][N+]#CCl and COC=O, binding energy 4.3 kcal/mol
O -0.414 2.050 1.189
N 0.207 1.307 1.914
C 0.782 0.677 2.708
Cl 1.651 -0.571 3.307
C -1.297 -0.291 -1.207
O -0.040 -0.332 -1.905
C 1.013 -0.596 -1.141
O 0.989 -0.810 0.042
H -1.474 -1.238 -0.705
H -1.291 0.516 -0.480
H -2.044 -0.117 -1.972
H 1.920 -0.595 -1.751

14
O[C@@H]1O[C@@H]1Cl and CC#N, binding energy 5.3 kcal/mol
O 1.386 1.749 -0.673
C 1.482 1.021 -1.805
O 0.407 0.131 -2.154
C 1.666 -0.428 -1.854
Cl 1.799 -1.336 -0.361
H 0.959 1.245 0.040
H 1.843 1.627 -2.625
H 2.166 -0.944 -2.661
C -2.339 -0.785 2.155
C -1.199 0.027 1.753
N -0.294 0.661 1.423
H -2.959 -0.993 1.287
H -1.990 -1.722 2.579
H -2.929 -0.252 2.897